# Reaction enthalpies from bond strengths (calculated, gas phase, 298.15 K, bond dissociation enthalpies in kcal/mol, ±0.5 kcal/mol)

CC(C)(C)CN(C=O)CCC(=O)O + C (methane) → CC(=O)CCN(C=O)CC(C)(C)C + O (water): ΔH 12.1 kcal/mol
  broken: C-O in CC(C)(C)CN(C=O)CCC(=O)O 110.0, C-H in C (methane) 104.7
  formed: C-C in CC(=O)CCN(C=O)CC(C)(C)C 84.0, O-H in O (water) 118.6

CC(C)CN(C)C=O + S (hydrogen sulfide) → O=CS + CNCC(C)C: ΔH 17.3 kcal/mol
  broken: C-N in CC(C)CN(C)C=O 93.7, S-H in S (hydrogen sulfide) 90.9
  formed: C-S in O=CS 73.9, N-H in CNCC(C)C 93.4